Reaction enthalpies from bond strengths (computed, isolated molecules, 298.15 K, bond dissociation enthalpies in kcal/mol, ±0.6 kcal/mol):

CC(=O)OC1CCN(C=O)C(=O)C1 + Br -> CC(=O)OC1CCN(Br)C(=O)C1 + C=O: ΔH 44.6 kcal/mol
  broken: N-C in CC(=O)OC1CCN(C=O)C(=O)C1 99.5, Br-H in Br 87.2
  formed: N-Br in CC(=O)OC1CCN(Br)C(=O)C1 54.0, C-H in C=O 88.1

CC(=O)OC1CCN(CN)C(=O)C1 + F -> CF + NCN1CCC(OC=O)CC1=O: ΔH 21.4 kcal/mol
  broken: C-C in CC(=O)OC1CCN(CN)C(=O)C1 94.6, F-H in F 136.3
  formed: C-F in CF 110.3, C-H in NCN1CCC(OC=O)CC1=O 99.2